Calculated heats of reaction (isolated molecules, 298.15 K, ±3 kJ/mol)

reaction: ΔH (kJ/mol) | ΔG (kJ/mol) | log10 K
CC(=O)OCCCCC1CC1 + O (water) ⇌ CC(=O)O (acetic acid) + OCCCCC1CC1: 20.1 | 13.1 | -2.3
CC(=O)OCCCCC1CC1 + [H][H] (hydrogen) ⇌ CCCCCCCOC(C)=O: -148.3 | -115.1 | 20.2
CC(=O)OCCCCC1CC1 + ClCl (chlorine) ⇌ CC(=O)OCCCCC1CC1Cl + Cl (hydrogen chloride): -118.0 | -115.2 | 20.2
CC(=O)OCCCCC1CC1 + [H][H] (hydrogen) ⇌ CC(=O)OCCCCC(C)C: -156.2 | -122.6 | 21.5
CCc1ccc(N)o1 + ClCl (chlorine) ⇌ Nc1ccc(CCCl)o1 + Cl (hydrogen chloride): -120.4 | -119.3 | 20.9
CCc1ccc(N)o1 + O[N+](=O)[O-] (nitric acid) ⇌ CCc1oc(N)cc1[N+](=O)[O-] + O (water): -125.1 | -119.0 | 20.8
CCc1ccc(N)o1 + C (methane) ⇌ CC (ethane) + Cc1ccc(N)o1: 10.3 | 6.8 | -1.2
CCc1ccc(N)o1 + ClCl (chlorine) ⇌ CCc1oc(N)cc1Cl + Cl (hydrogen chloride): -115.2 | -113.9 | 19.9
COc1ccc(-c2ccon2)cc1 + O[N+](=O)[O-] (nitric acid) ⇌ COc1ccc(-c2ccon2)cc1[N+](=O)[O-] + O (water): -102.7 | -97.1 | 17.0
COc1ccc(-c2ccon2)cc1 + O[N+](=O)[O-] (nitric acid) ⇌ COc1ccc(-c2cc([N+](=O)[O-])on2)cc1 + O (water): -89.8 | -83.8 | 14.7
COc1ccc(-c2ccon2)cc1 + ClCl (chlorine) ⇌ COc1ccc(-c2ccon2)c(Cl)c1 + Cl (hydrogen chloride): -114.9 | -111.9 | 19.6
COc1ccc(-c2ccon2)cc1 + ClCl (chlorine) ⇌ COc1ccc(-c2cc(Cl)on2)cc1 + Cl (hydrogen chloride): -109.6 | -107.1 | 18.8
COC(=O)c1cc(OC(C)=O)ccc1S + O[N+](=O)[O-] (nitric acid) ⇌ COC(=O)c1cc(OC(C)=O)c([N+](=O)[O-])cc1S + O (water): -105.2 | -96.7 | 16.9
COC(=O)c1cc(OC(C)=O)ccc1S + ClCl (chlorine) ⇌ CC(=O)Oc1ccc(S)c(C(=O)OCCl)c1 + Cl (hydrogen chloride): -116.4 | -112.7 | 19.7
COC(=O)c1cc(OC(C)=O)ccc1S + O (water) ⇌ CC(=O)Oc1ccc(S)c(C(=O)O)c1 + CO (methanol): 21.1 | 15.7 | -2.7
COC(=O)c1cc(OC(C)=O)ccc1S + ClCl (chlorine) ⇌ COC(=O)c1c(S)ccc(OC(C)=O)c1Cl + Cl (hydrogen chloride): -98.2 | -97.3 | 17.1
CC1CCC([N+](=O)[O-])CC1 + ClCl (chlorine) ⇌ CC1CCC(Cl)([N+](=O)[O-])CC1 + Cl (hydrogen chloride): -114.0 | -109.3 | 19.2
CC1CCC([N+](=O)[O-])CC1 + 3 [H][H] (hydrogen) ⇌ CC1CCC(N)CC1 + 2 O (water): -427.8 | -413.2 | 72.4
CC1CCC([N+](=O)[O-])CC1 + ClCl (chlorine) ⇌ CC1CCC([N+](=O)[O-])C(Cl)C1 + Cl (hydrogen chloride): -121.3 | -117.5 | 20.6
CC(=O)Nc1nnns1 + C (methane) ⇌ CC (ethane) + O=CNc1nnns1: 43.1 | 42.5 | -7.4
CC(=O)Nc1nnns1 + O (water) ⇌ CC(=O)O (acetic acid) + Nc1nnns1: 11.5 | 4.8 | -0.8
CC(=O)Nc1nnns1 + ClCl (chlorine) ⇌ O=C(CCl)Nc1nnns1 + Cl (hydrogen chloride): -104.5 | -100.1 | 17.5
Nc1ccc(C=CS)cc1 + C (methane) ⇌ C=CS + Cc1ccc(N)cc1: 30.9 | 21.6 | -3.8
Nc1ccc(C=CS)cc1 + [H][H] (hydrogen) ⇌ Nc1ccc(CCS)cc1: -110.8 | -72.6 | 12.7
Nc1ccc(C=CS)cc1 + O[N+](=O)[O-] (nitric acid) ⇌ Nc1ccc(C=CS)cc1[N+](=O)[O-] + O (water): -134.9 | -128.4 | 22.5
Nc1ccc(C=CS)cc1 + BrBr (bromine) ⇌ Nc1ccc(C(Br)C(S)Br)cc1: -96.1 | -44.1 | 7.7
CC(C)(C)c1conn1 + ClCl (chlorine) ⇌ CC(C)(C)c1nnoc1Cl + Cl (hydrogen chloride): -98.1 | -94.8 | 16.6
CC(C)(C)c1conn1 + ClCl (chlorine) ⇌ CC(C)(CCl)c1conn1 + Cl (hydrogen chloride): -118.0 | -115.7 | 20.3
CC(C)(C)c1conn1 + O[N+](=O)[O-] (nitric acid) ⇌ CC(C)(C)c1nnoc1[N+](=O)[O-] + O (water): -67.2 | -59.0 | 10.3
CC(C)(C)c1conn1 + C (methane) ⇌ CC (ethane) + CC(C)c1conn1: 22.9 | 16.8 | -3.0
C=CC(C#CC)OC(C)=N + O (water) ⇌ CC#CC(CCO)OC(C)=N: -48.6 | 0.8 | -0.1
C=CC(C#CC)OC(C)=N + Cl (hydrogen chloride) ⇌ CC#CC(OC(C)=N)C(C)Cl: -76.6 | -30.9 | 5.4
C=CC(C#CC)OC(C)=N + [H][H] (hydrogen) ⇌ CC#CC(CC)OC(C)=N: -135.1 | -99.2 | 17.4
C=CC(C#CC)OC(C)=N + C (methane) ⇌ C=CC (propene) + CC#CCOC(C)=N: 15.5 | 6.0 | -1.1
CC(C)c1cccc(CCC(F)(F)F)c1 + C (methane) ⇌ CC (ethane) + CCc1cccc(CCC(F)(F)F)c1: 15.9 | 10.4 | -1.8
CC(C)c1cccc(CCC(F)(F)F)c1 + O[N+](=O)[O-] (nitric acid) ⇌ CC(C)c1cc(CCC(F)(F)F)cc([N+](=O)[O-])c1 + O (water): -128.5 | -121.9 | 21.4
CC(C)c1cccc(CCC(F)(F)F)c1 + ClCl (chlorine) ⇌ CC(C)c1cccc(CC(Cl)C(F)(F)F)c1 + Cl (hydrogen chloride): -106.3 | -102.1 | 17.9
CC(C)c1cccc(CCC(F)(F)F)c1 + O[N+](=O)[O-] (nitric acid) ⇌ CC(C)c1ccc([N+](=O)[O-])c(CCC(F)(F)F)c1 + O (water): -120.1 | -112.1 | 19.6
CCc1ccc(F)nc1 + ClCl (chlorine) ⇌ CC(Cl)c1ccc(F)nc1 + Cl (hydrogen chloride): -124.2 | -120.8 | 21.2
CCc1ccc(F)nc1 + ClCl (chlorine) ⇌ Fc1ccc(CCCl)cn1 + Cl (hydrogen chloride): -118.3 | -115.0 | 20.2
CCc1ccc(F)nc1 + C (methane) ⇌ CC (ethane) + Cc1ccc(F)nc1: 10.7 | 5.6 | -1.0
CCc1ccc(F)nc1 + ClCl (chlorine) ⇌ CCc1cnc(F)c(Cl)c1 + Cl (hydrogen chloride): -109.7 | -107.5 | 18.8
O=P(O)(O)Oc1ncccc1Br + O[N+](=O)[O-] (nitric acid) ⇌ O=[N+]([O-])c1ccc(Br)c(OP(=O)(O)O)n1 + O (water): -113.1 | -108.1 | 18.9
O=P(O)(O)Oc1ncccc1Br + ClCl (chlorine) ⇌ O=P(O)(O)Oc1nc(Cl)ccc1Br + Cl (hydrogen chloride): -120.8 | -119.3 | 20.9
O=P(O)(O)Oc1ncccc1Br + O[N+](=O)[O-] (nitric acid) ⇌ O=[N+]([O-])c1cnc(OP(=O)(O)O)c(Br)c1 + O (water): -107.6 | -102.1 | 17.9
O=P(O)(O)Oc1ncccc1Br + ClCl (chlorine) ⇌ O=P(O)(O)Oc1nccc(Cl)c1Br + Cl (hydrogen chloride): -112.1 | -108.9 | 19.1